# Calculated electron affinities of radicals (isolated molecules, 298.15 K, ±0.5 kcal/mol)

radical	anion	electron affinity (kcal/mol)
CC1[CH]C(=O)NCC1	CC1[CH-]C(=O)NCC1	32.5
CCC1[CH]C(=O)N(CC)CC1	CCC1[CH-]C(=O)N(CC)CC1	32.9
CCC1[CH]C(=O)N(C(C)C)CC1	CCC1[CH-]C(=O)N(C(C)C)CC1	32.9
CCC1[CH]C(=O)N(C)CC1	CCC1[CH-]C(=O)N(C)CC1	33.1
CCC1[CH]C(=O)N(C2CC2)CC1	CCC1[CH-]C(=O)N(C2CC2)CC1	34.4
CCC1[CH]C(=O)N(Cc2ccccc2)CC1	CCC1[CH-]C(=O)N(Cc2ccccc2)CC1	37.1
CCC1[CH]C(=O)N(Br)CC1	CCC1[CH-]C(=O)N(Br)CC1	43.3
CCC1[CH]C(=O)N(C(=O)OC)CC1	CCC1[CH-]C(=O)N(C(=O)OC)CC1	44.8
CC1CCN([S])C(=O)C1	CC1CCN([S-])C(=O)C1	46.2
CCC1[CH]C(=O)N(C=O)CC1	CCC1[CH-]C(=O)N(C=O)CC1	50.5
CCC1[CH]C(=O)N(C#N)CC1	CCC1[CH-]C(=O)N(C#N)CC1	52.1
CC1CC[N]C(=O)C1	CC1CC[N-]C(=O)C1	55.5
CCC1CCN(C([O])=O)C(=O)C1	CCC1CCN(C(=O)[O-])C(=O)C1	80.9